Reaction thermochemistry (calculated, gas phase, 298.15 K, ±3 kJ/mol)

reaction                                                                                                                         type                                             heat of reaction (kJ/mol)  ΔG (kJ/mol)
O=C(O)CC(CF)C(=O)O = O=C(O)CCCF + O=C=O (carbon dioxide)                                                                         loss of carbon dioxide                           -31                        -77
O=C(O)CC(CF)C(=O)O + CO (methanol) = COC(=O)C(CF)CC(=O)O + O (water)                                                             esterification with methanol                     -22                        -17
O=C(O)CC(CF)C(=O)O + C (methane) = CCC(=O)O (propionic acid) + O=C(O)CCF                                                         exchange of groups with methane                  14                         1
O=C(O)CC(CF)C(=O)O + ClCl (chlorine) = O=C(O)C(Cl)C(CF)C(=O)O + Cl (hydrogen chloride)                                           chlorination of a saturated carbon               -104                       -100
COC(=O)C1CC([N+](=O)[O-])CO1 + O (water) = CO (methanol) + O=C(O)C1CC([N+](=O)[O-])CO1                                           hydrolysis of the C(=O)-O bond                   23                         15
COC(=O)C1CC([N+](=O)[O-])CO1 + ClCl (chlorine) = COC(=O)C1CC(Cl)([N+](=O)[O-])CO1 + Cl (hydrogen chloride)                       chlorination of a saturated carbon               -101                       -98
COC(=O)C1CC([N+](=O)[O-])CO1 + C (methane) = CC1CC([N+](=O)[O-])CO1 + COC=O (methyl formate)                                     exchange of groups with methane                  20                         8
COC(=O)C1CC([N+](=O)[O-])CO1 + ClCl (chlorine) = O=C(OCCl)C1CC([N+](=O)[O-])CO1 + Cl (hydrogen chloride)                         chlorination of a saturated carbon               -118                       -117
FC(F)(F)ON1C=CC=CC1 + O (water) = OC1CC=CCN1OC(F)(F)F                                                                            addition of water to the C=C bond                -49                        0
FC(F)(F)ON1C=CC=CC1 + [H][H] (hydrogen) = FC(F)(F)ON1C=CCCC1                                                                     hydrogenation of the C=C bond                    -117                       -80
FC(F)(F)ON1C=CC=CC1 + BrBr (bromine) = FC(F)(F)ON1C=CC(Br)C(Br)C1                                                                addition of bromine to the C=C bond              -112                       -62
FC(F)(F)ON1C=CC=CC1 + ClCl (chlorine) = FC(F)(F)ON1C=CC=CC1Cl + Cl (hydrogen chloride)                                           chlorination of a saturated carbon               -139                       -136
CN(C)c1cnc(Cl)nc1 + ClCl (chlorine) = CN(C)c1cnc(Cl)nc1Cl + Cl (hydrogen chloride)                                               chlorination of the aromatic ring                -119                       -114
CN(C)c1cnc(Cl)nc1 + ClCl (chlorine) = CN(CCl)c1cnc(Cl)nc1 + Cl (hydrogen chloride)                                               chlorination of a saturated carbon               -134                       -131
CN(C)c1cnc(Cl)nc1 + O[N+](=O)[O-] (nitric acid) = CN(C)c1cnc(Cl)nc1[N+](=O)[O-] + O (water)                                      nitration of the aromatic ring with nitric acid  -93                        -87
CS(=O)(=O)c1c(CC#N)cccc1COc1cnccn1 + ClCl (chlorine) = N#CCc1cccc(COc2cnccn2)c1S(=O)(=O)CCl + Cl (hydrogen chloride)             chlorination of a saturated carbon               -90                        -87
CS(=O)(=O)c1c(CC#N)cccc1COc1cnccn1 + ClCl (chlorine) = CS(=O)(=O)c1c(CC#N)cccc1C(Cl)Oc1cnccn1 + Cl (hydrogen chloride)           chlorination of a saturated carbon               -118                       -114
CS(=O)(=O)c1c(CC#N)cccc1COc1cnccn1 + ClCl (chlorine) = CS(=O)(=O)c1c(CC#N)cc(Cl)cc1COc1cnccn1 + Cl (hydrogen chloride)           chlorination of the aromatic ring                -117                       -116
CS(=O)(=O)c1c(CC#N)cccc1COc1cnccn1 + O[N+](=O)[O-] (nitric acid) = CS(=O)(=O)c1c(COc2cnccn2)ccc([N+](=O)[O-])c1CC#N + O (water)  nitration of the aromatic ring with nitric acid  -93                        -86
CN(C)C(O)C(=O)OCC(N)=O + C (methane) = CC(N)=O (acetamide) + COC(=O)C(O)N(C)C                                                    exchange of groups with methane                  23                         5
CN(C)C(O)C(=O)OCC(N)=O + C (methane) = CC(=O)OCC(N)=O + CN(C)CO                                                                  exchange of groups with methane                  25                         7
CN(C)C(O)C(=O)OCC(N)=O + O (water) = CN(C)C(O)C(=O)O + NC(=O)CO                                                                  hydrolysis of the C(=O)-O bond                   11                         1
CN(C)C(O)C(=O)OCC(N)=O = CN(C)C(=O)C(=O)OCC(N)=O + [H][H] (hydrogen)                                                             loss of hydrogen from the alcohol                29                         -13
OCc1cc(S)cc(CO)c1 + ClCl (chlorine) = OCc1cc(S)cc(CO)c1Cl + Cl (hydrogen chloride)                                               chlorination of the aromatic ring                -124                       -119
OCc1cc(S)cc(CO)c1 + ClCl (chlorine) = OCc1cc(S)c(Cl)c(CO)c1 + Cl (hydrogen chloride)                                             chlorination of the aromatic ring                -122                       -118
OCc1cc(S)cc(CO)c1 + C (methane) = CO (methanol) + Cc1cc(S)cc(CO)c1                                                               exchange of groups with methane                  20                         9
OCc1cc(S)cc(CO)c1 = O=Cc1cc(S)cc(CO)c1 + [H][H] (hydrogen)                                                                       loss of hydrogen from the alcohol                59                         24
NC(=O)c1cnccc1F + C (methane) = Cc1cnccc1F + NC=O (formamide)                                                                    exchange of groups with methane                  26                         15
NC(=O)c1cnccc1F + ClCl (chlorine) = NC(=O)c1cncc(Cl)c1F + Cl (hydrogen chloride)                                                 chlorination of the aromatic ring                -106                       -104
NC(=O)c1cnccc1F + O[N+](=O)[O-] (nitric acid) = NC(=O)c1c(F)ccnc1[N+](=O)[O-] + O (water)                                        nitration of the aromatic ring with nitric acid  -88                        -84
NC(=O)c1cnccc1F + ClCl (chlorine) = NC(=O)c1cnc(Cl)cc1F + Cl (hydrogen chloride)                                                 chlorination of the aromatic ring                -125                       -123